Enthalpies of isomers, calculated (gas phase, 298.15 K)

**C14H24O (±1 kJ/mol)**

isomer: enthalpy above the lowest of these (kJ/mol)
CCO[C@H]1CCCC[C@]23CC[C@H]2CC[C@H]13: 0
CCO[C@H]1CCCC[C@]23CC[C@@H]2CC[C@H]13: 96
CCO[C@H]1CCCC[C@@]23CC[C@H]2CC[C@H]13: 140

**C11H18N2O2 (±1 kJ/mol)**

CO[C@H](O)[C@@H](c1ccncn1)C(C)(C)C: 0
CO[C@H](O)[C@H](c1ccncn1)C(C)(C)C: 13

**C6H11NO4S (±0.9 kJ/mol)**

CS(=O)(=O)[C@H]1CO[C@H](C(N)=O)C1: 0
CS(=O)(=O)[C@H]1CO[C@@H](C(N)=O)C1: 0

**C9H15N (±0.8 kJ/mol)**

C=CC[C@H]1C[N@]1C1CCC1: 0
C=CC[C@H]1C[N@@]1C1CCC1: 13

**C6H12FN5 (±0.9 kJ/mol)**

C[C@H](CN)[C@@H](C)n1nnc(F)n1: 0
C[C@@H](CN)[C@@H](C)n1nnc(F)n1: 3

**C6H9BO3S (±2 kJ/mol)**

OCCc1ccc(B(O)O)s1: 0
COCc1ccc(B(O)O)s1: 49
OB(O)CSCc1ccco1: 51
OB(O)COCc1cccs1: 65
C=C/C=C(\SC)C(=O)B(O)O: 121

**C16H14O2 (±1.2 kJ/mol)**

O=C(O)Cc1cccc(/C=C/c2ccccc2)c1: 0
O=C(O)Cc1cccc(/C=C\c2ccccc2)c1: 4

**C8H12O2 (±1.9 kJ/mol)**

C=C[C@H]1CCC[C@@H]1C(=O)O: 0
C=C(C)[C@H]1C(=O)OC[C@@H]1C: 18
CC(=O)[C@H]1CCC[C@@H]1C=O: 23
C=C[C@H]1COC(=O)[C@@H]1CC: 30
O=C[C@H]1CCCC[C@@H]1C=O: 33
O=C[C@H]1CCC[C@H](C=O)C1: 35
O=C1OCC[C@H]1C1CCC1: 54
COC(=O)[C@H]1C[C@@H]1C1CC1: 144